Calculated bond dissociation enthalpies (gas phase, 298.15 K, some bonds left out, from a machine-learned potential, ±2 kJ/mol):

C1=CC(c2ccncc2)C1:

bond: radicals formed | bond dissociation enthalpy (kJ/mol)
C-C: [CH]1C=CC1 + [c]1ccncc1 | 395
C-H: [C]1=CC(c2ccncc2)C1 + [H] | 468
C-H: [C]1=CCC1c1ccncc1 + [H] | 468
C-H: C1=C[C](c2ccncc2)C1 + [H] | 340
C-H: [c]1cnccc1C1C=CC1 + [H] | 473
C-H: [c]1cc(C2C=CC2)ccn1 + [H] | 448
C-H: [CH]1C=CC1c1ccncc1 + [H] | 380

O=CC(Br)Cc1ccc(Cl)cc1:

C-C: [CH]=O + Clc1ccc(C[CH]Br)cc1 | 340
C-Br: O=C[CH]Cc1ccc(Cl)cc1 + [Br] | 251
C-C: O=C[CH]Br + [CH2]c1ccc(Cl)cc1 | 290
C-C: [CH2]C(Br)C=O + Clc1cc[c]cc1 | 425
C-Cl: O=CC(Br)Cc1cc[c]cc1 + [Cl] | 406
C-H: O=[C]C(Br)Cc1ccc(Cl)cc1 + [H] | 378
C-H: O=C[C](Br)Cc1ccc(Cl)cc1 + [H] | 364
C-H: O=CC(Br)[CH]c1ccc(Cl)cc1 + [H] | 365
C-H: O=CC(Br)Cc1[c]cc(Cl)cc1 + [H] | 471
C-H: O=CC(Br)Cc1c[c]c(Cl)cc1 + [H] | 479

CBS(C)=O:

C-B: [CH3] + [BH]S(C)=O | 441
B-S: [BH]C + C[S]=O | 281
C-S: CB[S]=O + [CH3] | 201
C-H: [CH2]BS(C)=O + [H] | 387
B-H: C[B]S(C)=O + [H] | 432
C-H: [CH2]S(=O)BC + [H] | 396

C=CC(OCC=CCC(C)=O)S(C)(=O)=O:

C-C: [CH]=C + CC(=O)CC=CCO[CH]S(C)(=O)=O | 412
C-O: C=C[CH]S(C)(=O)=O + CC(=O)CC=CC[O] | 312
C-C: [CH2]OC(C=C)S(C)(=O)=O + [CH]=CCC(C)=O | 420
C-C: [CH]=CCOC(C=C)S(C)(=O)=O + [CH2]C(C)=O | 401
C-C: [CH2]C=CCOC(C=C)S(C)(=O)=O + C[C]=O | 290
C-C: C=CC(OCC=CC[C]=O)S(C)(=O)=O + [CH3] | 358
C-S: C=C[CH]OCC=CCC(C)=O + C[S](=O)=O | 226
C-H: [CH]=CC(OCC=CCC(C)=O)S(C)(=O)=O + [H] | 469
C-H: C=[C]C(OCC=CCC(C)=O)S(C)(=O)=O + [H] | 459
C-H: C=C[C](OCC=CCC(C)=O)S(C)(=O)=O + [H] | 355
C-H: C=CC(O[CH]C=CCC(C)=O)S(C)(=O)=O + [H] | 359
C-H: C=CC(OC[C]=CCC(C)=O)S(C)(=O)=O + [H] | 458
C-H: C=CC(OCC=[C]CC(C)=O)S(C)(=O)=O + [H] | 453
C-H: C=CC(OCC=C[CH]C(C)=O)S(C)(=O)=O + [H] | 342
C-H: [CH2]C(=O)CC=CCOC(C=C)S(C)(=O)=O + [H] | 406
C-H: [CH2]S(=O)(=O)C(C=C)OCC=CCC(C)=O + [H] | 436

O=CCc1ccncc1:

C-C: [CH]=O + [CH2]c1ccncc1 | 297
C-C: [CH2]C=O + [c]1ccncc1 | 395
C-H: O=[C]Cc1ccncc1 + [H] | 374
C-H: O=C[CH]c1ccncc1 + [H] | 352
C-H: O=CCc1[c]cncc1 + [H] | 474
C-H: O=CCc1c[c]ncc1 + [H] | 449

CCCC(O)CC(F)(F)F:

C-C: [CH3] + [CH2]CC(O)CC(F)(F)F | 375
C-C: [CH2]C + [CH2]C(O)CC(F)(F)F | 379
C-C: [CH2]CC + O[CH]CC(F)(F)F | 363
C-O: CCC[CH]CC(F)(F)F + [OH] | 400
C-C: CCC[CH]O + [CH2]C(F)(F)F | 376
C-C: [CH2]C(O)CCC + F[C](F)F | 426
C-F: CCCC(O)C[C](F)F + [F] | 533
C-H: [CH2]CCC(O)CC(F)(F)F + [H] | 424
C-H: C[CH]CC(O)CC(F)(F)F + [H] | 414
C-H: CC[CH]C(O)CC(F)(F)F + [H] | 421
C-H: CCC[C](O)CC(F)(F)F + [H] | 396
O-H: CCCC([O])CC(F)(F)F + [H] | 451
C-H: CCCC(O)[CH]C(F)(F)F + [H] | 432